Enthalpies of homolysis of C#CCC(=O)CC(=O)CCO (calculated, gas phase, 298.15 K, ±2 kJ/mol)

| bond | radicals formed | enthalpy of homolysis (kJ/mol) |
| --- | --- | --- |
| C-H | [C]#CCC(=O)CC(=O)CCO + [H] (hydrogen atom) | 559.2 |
| C-C | [C]#C + [CH2]C(=O)CC(=O)CCO | 496.0 |
| O-H | C#CCC(=O)CC(=O)CC[O] + [H] (hydrogen atom) | 450.5 |
| C-O | C#CCC(=O)CC(=O)C[CH2] + [OH] (hydroxyl radical) | 402.0 |
| C-H | C#CCC(=O)CC(=O)C[CH]O + [H] (hydrogen atom) | 397.7 |
| C-H | C#CCC(=O)CC(=O)[CH]CO + [H] (hydrogen atom) | 394.1 |
| C-H | C#CCC(=O)[CH]C(=O)CCO + [H] (hydrogen atom) | 389.8 |
| C-C | C#CCC(=O)C[C]=O + [CH2]CO | 365.4 |
| C-H | C#C[CH]C(=O)CC(=O)CCO + [H] (hydrogen atom) | 353.7 |
| C-C | C#CCC(=O)CC([CH2])=O + [CH2]O | 349.5 |
| C-C | C#CC[C]=O + [CH2]C(=O)CCO | 330.6 |
| C-C | C#CCC([CH2])=O + O=[C]CCO | 328.3 |
| C-C | C#C[CH2] + O=[C]CC(=O)CCO | 305.7 |